# Enthalpies of isomers of C9H9NOS, computed (gas phase, 298.15 K, machine-learned potential, ±0.5 kcal/mol)

isomer	ΔH relative to the lowest isomer listed (kcal/mol)
CC(=O)[C@H](C#N)Cc1cccs1	0.0
N#CC/C=C\OCc1cccs1	24.2
N#C[C@H](C[C@H]1CO1)c1cccs1	29.4
C#CCNC(=O)Cc1cccs1	26.8